Computed deprotonation enthalpies of Cc1ccc(CNC(=O)C(N)C=O)cc1 (gas phase, 298.15 K, ±0.6 kcal/mol)

ion formed: atom, deprotonation enthalpy (kcal/mol)
- Cc1ccc(CNC(=O)[C-](N)C=O)cc1: C, 338.7
- Cc1ccc(C[N-]C(=O)C(N)C=O)cc1: N, 346.5